Acidities of COC(O)(CC(=O)O)Cc1ccc(N)cc1, computed (gas phase, 298.15 K, from a machine-learned potential, ±3 kJ/mol):

ion formed	atom	deprotonation enthalpy (kJ/mol)
COC(O)(CC(=O)[O-])Cc1ccc(N)cc1	O	1398
COC(O)([CH-]C(=O)O)Cc1ccc(N)cc1	C	1498
COC(O)(CC(=O)O)Cc1ccc([NH-])cc1	N	1500